Computed dissociation curves of c1cc[nH]c1 and Nc1ccccc1, H···N (gas phase, molecules kept rigid in the shapes that they have in contact, zero with the same shapes far apart, ±0.4 kJ/mol)

distance (Å)	energy (kJ/mol)
1.72	-12.2
1.92	-26.8
2.12	-30.0
2.32	-28.3
2.52	-24.8
2.82	-19.2
3.12	-14.5
3.62	-9.2
4.12	-6.0
5.12	-2.8
6.12	-1.6
8.12	-0.7